## Computed conformers (isolated molecules, atoms numbered as in the SMILES, hydrogens last, machine-learned potential, ±0.4 kJ/mol)

### N[C@@H]1[C@@H]2CCC[C@H]12

| conformer | shape | energy above the lowest (kJ/mol) |
| --- | --- | --- |
| 1 | H8-N1-C2-C3 -85° | 0.00 |
| 2 | H8-N1-C2-C3 -85° | 6.33 |
| 3 | H8-N1-C2-C3 95° | 7.61 |
| 4 | H8-N1-C2-C3 149° | 13.35 |

### Nc1ccc([C@@H]2[C@H]3CCC[C@H]32)cc1

| conformer | shape | energy above the lowest (kJ/mol) |
| --- | --- | --- |
| 1 | H14-N1-C2-C3 -156°; C4-C5-C6-C7 33° | 0.00 |
| 2 | H14-N1-C2-C3 28°; C4-C5-C6-C7 128° | 3.68 |
| 3 | H14-N1-C2-C3 27°; C4-C5-C6-C7 -147° | 13.42 |
| 4 | H14-N1-C2-C3 155°; C4-C5-C6-C7 -55° | 17.04 |

### O=C(O)C[C@H]1[C@H]2CCC[C@H]21

| conformer | shape | energy above the lowest (kJ/mol) |
| --- | --- | --- |
| 1 | O1-C2-O3-H11 1°; O1-C2-C4-C5 -108°; C2-C4-C5-C6 68° | 0.00 |
| 2 | O1-C2-O3-H11 -1°; O1-C2-C4-C5 -4°; C2-C4-C5-C6 -156° | 0.05 |
| 3 | O1-C2-O3-H11 -1°; O1-C2-C4-C5 -11°; C2-C4-C5-C6 -149° | 0.08 |
| 4 | O1-C2-O3-H11 178°; O1-C2-C4-C5 -154°; C2-C4-C5-C6 -155° | 12.43 |
| 5 | O1-C2-O3-H11 -178°; O1-C2-C4-C5 155°; C2-C4-C5-C6 82° | 16.94 |

### O=C(O)C[C@@H]1[C@H]2CCC[C@H]21

| conformer | shape | energy above the lowest (kJ/mol) |
| --- | --- | --- |
| 1 | O1-C2-O3-H11 0°; O1-C2-C4-C5 -5°; C2-C4-C5-C6 -89° | 0.00 |
| 2 | O1-C2-O3-H11 1°; O1-C2-C4-C5 -111°; C2-C4-C5-C6 145° | 1.34 |
| 3 | O1-C2-O3-H11 0°; O1-C2-C4-C5 -82°; C2-C4-C5-C6 37° | 6.61 |
| 4 | O1-C2-O3-H11 0°; O1-C2-C4-C5 0°; C2-C4-C5-C6 37° | 9.03 |
| 5 | O1-C2-O3-H11 0°; O1-C2-C4-C5 -9°; C2-C4-C5-C6 -87° | 13.94 |